# Bonds broken and formed (computed, isolated molecules, 298.15 K, bond dissociation enthalpies in kJ/mol, ±1.9 kJ/mol)

CCNC(=O)CCl + N → CCNC(=O)CN + Cl
Broken: C-Cl in CCNC(=O)CCl 337.1, N-H in N 448.6
Formed: C-N in CCNC(=O)CN 352.5, Cl-H in Cl 431.1
ΔH = 785.7 - 783.6 = 2.1 kJ/mol